Proton affinities, calculated (gas phase, 298.15 K, ±3 kJ/mol)

**CP(C)(=O)c1cccc(-c2ccc(Cl)cc2)c1**

{"ion_formed": "CP(C)(=[OH+])c1cccc(-c2ccc(Cl)cc2)c1", "atom": "O", "proton_affinity_kj_per_mol": 932.7}

**CP(C)(=O)c1cccc(-c2ccco2)c1**

{"ion_formed": "CP(C)(=[OH+])c1cccc(-c2ccco2)c1", "atom": "O", "proton_affinity_kj_per_mol": 940.6}

**CP(C)(=O)c1cccc(-c2cccs2)c1**

{"ion_formed": "CP(C)(=[OH+])c1cccc(-c2cccs2)c1", "atom": "O", "proton_affinity_kj_per_mol": 938.3}

**CP(C)(=O)c1cccc(B(O)O)c1**

{"ion_formed": "CP(C)(=[OH+])c1cccc(B(O)O)c1", "atom": "O", "proton_affinity_kj_per_mol": 939.6}
{"ion_formed": "CP(C)(=O)c1cccc(B(O)[OH2+])c1", "atom": "O", "proton_affinity_kj_per_mol": 775.8}